Geometry (calculated, isolated molecules, Å, at the energy minimum):

C#C/C(=C/C=O)C1CC1, C8H8O:

17
C#C/C(=C/C=O)C1CC1 C8H8O
O -1.587 -1.668 2.016
C 1.544 0.987 0.780
C 0.684 0.295 -2.742
C 0.155 0.381 0.768
C -1.079 -1.514 -0.326
C -0.261 -0.434 -0.387
H -1.310 -2.028 -1.249
C 0.242 -0.051 -1.672
H -0.243 0.056 1.713
H 2.048 1.001 1.733
H -2.326 -2.966 0.680
H 2.170 0.797 -0.078
H 1.067 0.583 -3.689
H 0.041 2.500 1.399
C 0.360 1.870 0.583
H 0.196 2.269 -0.407
C -1.701 -2.079 0.878

Rotational constants (GHz): 2.368, 1.298, 0.897

C#C/C(=C\C=O)C1CC1, C8H8O:

17
C#C/C(=C\C=O)C1CC1 C8H8O
H -3.225 0.347 -2.587
C 2.148 -0.192 -0.315
O -1.662 1.807 2.721
C -1.534 0.231 -1.078
H 2.220 0.634 0.376
C 1.585 -1.480 0.185
H -2.492 1.441 0.921
H 1.272 -1.531 1.217
C -0.468 0.635 1.065
H 1.963 -2.401 -0.229
C 0.753 -0.606 -0.726
C -2.427 0.287 -1.888
C -1.630 1.344 1.599
H 2.913 -0.227 -1.074
H 0.377 0.542 1.735
H 0.633 -0.948 -1.741
C -0.424 0.117 -0.182

Rotational constants (GHz): 2.042, 1.212, 0.809